Conformers (calculated, isolated molecules, atoms numbered as in the SMILES, hydrogens last, machine-learned potential, ±0.1 kcal/mol)

Nc1ccc(/C=C/C(=O)CCO)cc1

| conformer | shape | relative energy (kcal/mol) |
| --- | --- | --- |
| 1 | H15-N1-C2-C3 -157°; C4-C5-C6-C7 -179°; C6-C7-C8-O9 179°; C7-C8-C10-C11 -175°; C8-C10-C11-O12 -64°; hydrogen bond O12-H···O9 2.12 Å | 0.00 |
| 2 | H15-N1-C2-C3 -158°; C4-C5-C6-C7 -178°; C6-C7-C8-O9 1°; C7-C8-C10-C11 -177°; C8-C10-C11-O12 -62°; hydrogen bond O12-H···O9 2.12 Å | 0.15 |

Nc1ccc(/C=C\C(=O)CCO)cc1

| conformer | shape | relative energy (kcal/mol) |
| --- | --- | --- |
| 1 | H15-N1-C2-C3 -24°; C4-C5-C6-C7 4°; C6-C7-C8-O9 -8°; C7-C8-C10-C11 -176°; C8-C10-C11-O12 -64°; hydrogen bond O12-H···O9 2.12 Å | 0.00 |
| 2 | H15-N1-C2-C3 -158°; C4-C5-C6-C7 146°; C6-C7-C8-O9 132°; C7-C8-C10-C11 160°; C8-C10-C11-O12 67°; hydrogen bond O12-H···O9 2.07 Å | 0.43 |
| 3 | H15-N1-C2-C3 -158°; C4-C5-C6-C7 50°; C6-C7-C8-O9 -165°; C7-C8-C10-C11 152°; C8-C10-C11-O12 68°; hydrogen bond O12-H···O9 2.06 Å | 1.19 |
| 4 | H15-N1-C2-C3 158°; C4-C5-C6-C7 -36°; C6-C7-C8-O9 136°; C7-C8-C10-C11 151°; C8-C10-C11-O12 178° | 3.43 |
| 5 | H15-N1-C2-C3 -158°; C4-C5-C6-C7 39°; C6-C7-C8-O9 -145°; C7-C8-C10-C11 121°; C8-C10-C11-O12 -67° | 3.54 |

N#C[C@@H]1S[C@@H](C#N)[C@@]2(C(=O)O)N[C@@H]2[C@H]1C(F)(F)[N+](=O)[O-]

| conformer | shape | relative energy (kcal/mol) |
| --- | --- | --- |
| 1 | C5-C8-C9-O10 -175°; C8-C9-O11-H23 -175°; C13-C14-C15-F16 -59°; C14-C15-N18-O19 89°; hydrogen bond N12-H···O10 2.21 Å | 0.00 |
| 2 | C5-C8-C9-O10 -175°; C8-C9-O11-H23 -175°; C13-C14-C15-F16 -69°; C14-C15-N18-O19 75°; hydrogen bond N12-H···O10 2.21 Å | 0.14 |
| 3 | C5-C8-C9-O10 -174°; C8-C9-O11-H23 -174°; C13-C14-C15-F16 -58°; C14-C15-N18-O19 -9°; hydrogen bond N12-H···O10 2.21 Å | 0.36 |
| 4 | C5-C8-C9-O10 -9°; C8-C9-O11-H23 -8°; C13-C14-C15-F16 178°; C14-C15-N18-O19 90°; hydrogen bond O11-H···N12 1.95 Å | 1.35 |
| 5 | C5-C8-C9-O10 20°; C8-C9-O11-H23 -176°; C13-C14-C15-F16 58°; C14-C15-N18-O19 -52°; C2 on C3 equatorial; C6 on C5 axial; C9 on C8 axial; N12 on C8 equatorial; N12 on C13 equatorial; C15 on C14 equatorial | 2.04 |